Heats of reaction, calculated (gas phase, 298.15 K, from a machine-learned potential, ±0.03 eV):

reaction: heat of reaction (eV) | ΔG (eV)
CSC(O)C=CC(C)=O + [H][H] (hydrogen) → CSC(O)C=CC(C)O: -0.557 | -0.109
CSC(O)C=CC(C)=O + Br (hydrogen bromide) → CSC(O)C(Br)CC(C)=O: -0.711 | -0.237
CSC(O)C=CC(C)=O + Cl (hydrogen chloride) → CSC(O)C(Cl)CC(C)=O: -0.632 | -0.171
CSC(O)C=CC(C)=O + C (methane) → CC=CC(C)=O + CSCO: 0.216 | 0.108
CSC(O)C=CC(C)=O + [H][H] (hydrogen) → CSC(O)CCC(C)=O: -1.295 | -0.896
CSC(O)C=CC(C)=O + ClCl (chlorine) → CC(=O)C=CC(O)SCCl + Cl (hydrogen chloride): -1.148 | -1.113
CSC(O)C=CC(C)=O + O (water) → CSC(O)CC(O)C(C)=O: -0.507 | 0.022
CSC(O)C=CC(C)=O + Cl (hydrogen chloride) → CSC(O)CC(Cl)C(C)=O: -0.562 | -0.072
NC(=O)C=CC(O)F + BrBr (bromine) → NC(=O)C(Br)C(Br)C(O)F: -1.208 | -0.637
NC(=O)C=CC(O)F + O (water) → NC(=O)CC(O)C(O)F: -0.681 | -0.116
NC(=O)C=CC(O)F + C (methane) → C=CC(N)=O + CC(O)F: 0.086 | -0.015
NC(=O)C=CC(O)F + O (water) → N (ammonia) + O=C(O)C=CC(O)F: 0.078 | 0.105
NC(=O)C=CC(O)F + ClCl (chlorine) → NC(=O)C=CC(O)(F)Cl + Cl (hydrogen chloride): -1.356 | -1.328
NC(=O)C=CC(O)F + C=CC=C (1,3-butadiene) → NC(=O)C1CC=CCC1C(O)F: -1.817 | -1.111
NC(=O)C=CC(O)F + Cl (hydrogen chloride) → NC(=O)C(Cl)CC(O)F: -0.760 | -0.227
NC(=O)C=CC(O)F + [H][H] (hydrogen) → NC(=O)CCC(O)F: -1.477 | -1.050
NC(O)C=CC(F)(F)F + BrBr (bromine) → NC(O)C(Br)C(Br)C(F)(F)F: -1.085 | -0.550
NC(O)C=CC(F)(F)F + C (methane) → CC=CC(F)(F)F + NCO: 0.207 | 0.104
NC(O)C=CC(F)(F)F + O (water) → NC(O)CC(O)C(F)(F)F: -0.604 | -0.067
NC(O)C=CC(F)(F)F + Cl (hydrogen chloride) → NC(O)CC(Cl)C(F)(F)F: -0.640 | -0.160
NC(O)C=CC(F)(F)F + Br (hydrogen bromide) → NC(O)CC(Br)C(F)(F)F: -0.743 | -0.258
NC(O)C=CC(F)(F)F + O (water) → NC(O)C(O)CC(F)(F)F: -0.660 | -0.135
NC(O)C=CC(F)(F)F + [H][H] (hydrogen) → NC(O)CCC(F)(F)F: -1.452 | -1.071
NC(O)C=CC(F)(F)F + C=CC=C (1,3-butadiene) → NC(O)C1CC=CCC1C(F)(F)F: -1.794 | -1.127
O=C(O)C=CC(O)Br + C (methane) → C=CC(O)Br + CC(=O)O (acetic acid): 0.174 | 0.067
O=C(O)C=CC(O)Br + C=CC=C (1,3-butadiene) → O=C(O)C1CC=CCC1C(O)Br: -1.780 | -1.087
O=C(O)C=CC(O)Br + CN (methylamine) → CNC(=O)C=CC(O)Br + O (water): -0.313 | -0.295
O=C(O)C=CC(O)Br + O (water) → O=C(O)C(O)CC(O)Br: -0.475 | 0.040
O=C(O)C=CC(O)Br + Cl (hydrogen chloride) → O=C(O)C(Cl)CC(O)Br: -0.493 | -0.013
O=C(O)C=CC(O)Br + C (methane) → CC=CC(O)Br + O=CO (formic acid): 0.372 | 0.281
O=C(O)C=CC(O)Br + Cl (hydrogen chloride) → O=C(O)C=CC(O)Cl + Br (hydrogen bromide): 0.083 | 0.080
O=C(O)C=CC(O)Br → O=C(O)C=CC(=O)Br + [H][H] (hydrogen): 0.546 | 0.166
O=CC=CC(O)C(=O)O → O=CC=CC(=O)C(=O)O + [H][H] (hydrogen): 0.897 | 0.448
O=CC=CC(O)C(=O)O + O (water) → O=CCC(O)C(O)C(=O)O: -0.564 | -0.084
O=CC=CC(O)C(=O)O + C#N (hydrogen cyanide) → N#CC(O)C=CC(O)C(=O)O: -0.432 | -0.019
O=CC=CC(O)C(=O)O + CN (methylamine) → CNC(=O)C(O)C=CC=O + O (water): -0.440 | -0.436
O=CC=CC(O)C(=O)O + C (methane) → CC(O)C=CC=O + O=CO (formic acid): 0.327 | 0.161
O=CC=CC(O)C(=O)O + Cl (hydrogen chloride) → O=CCC(Cl)C(O)C(=O)O: -0.597 | -0.183
O=CC=CC(O)C(=O)O → O=CC=CCO + O=C=O (carbon dioxide): -0.214 | -0.751
O=CC=CC(O)C(=O)O + C (methane) → CC=CC=O + O=C(O)CO: 0.138 | -0.033
O=CC=CC(O)C(F)F + O (water) → O=CC(O)CC(O)C(F)F: -0.456 | 0.079
O=CC=CC(O)C(F)F + O (water) → O=CCC(O)C(O)C(F)F: -0.457 | 0.056
O=CC=CC(O)C(F)F → O=CC=CC=C(F)F + O (water): 0.433 | -0.053
O=CC=CC(O)C(F)F + C#N (hydrogen cyanide) → N#CC(O)C=CC(O)C(F)F: -0.393 | 0.088
O=CC=CC(O)C(F)F → O=CC=CC(=O)C(F)F + [H][H] (hydrogen): 0.943 | 0.538
O=CC=CC(O)C(F)F + OO (hydrogen peroxide) → O=C(O)C=CC(O)C(F)F + O (water): -3.778 | -3.713
O=CC=CC(O)C(F)F + Cl (hydrogen chloride) → O=CC(Cl)CC(O)C(F)F: -0.514 | -0.026
O=CC=CC(O)C(F)F + CN (methylamine) → CN=CC=CC(O)C(F)F + O (water): -0.200 | -0.153
O=CC=CC(O)CF + CN (methylamine) → CN=CC=CC(O)CF + O (water): -0.246 | -0.195
O=CC=CC(O)CF + ClCl (chlorine) → O=CC=CC(O)(Cl)CF + Cl (hydrogen chloride): -1.358 | -1.322
O=CC=CC(O)CF + OO (hydrogen peroxide) → O=C(O)C=CC(O)CF + O (water): -3.791 | -3.728
O=CC=CC(O)CF + CO (methanol) → COC(O)C=CC(O)CF: -0.348 | 0.193
O=CC=CC(O)CF + Cl (hydrogen chloride) → O=CC(Cl)CC(O)CF: -0.506 | -0.030
O=CC=CC(O)CF + BrBr (bromine) → O=CC(Br)C(Br)C(O)CF: -0.983 | -0.471
O=CC=CC(O)CF + Br (hydrogen bromide) → O=CC(Br)CC(O)CF: -0.607 | -0.133
O=CC=CC(O)CF + O (water) → O=CC(O)CC(O)CF: -0.453 | 0.079
O=CC=CC(O)Cl + O (water) → O=CC=CC(O)O + Cl (hydrogen chloride): -0.030 | -0.001
O=CC=CC(O)Cl + O (water) → O=CCC(O)C(O)Cl: -0.558 | -0.032
O=CC=CC(O)Cl + Cl (hydrogen chloride) → O=CC(Cl)CC(O)Cl: -0.570 | -0.107
O=CC=CC(O)Cl + ClCl (chlorine) → O=CC=CC(O)(Cl)Cl + Cl (hydrogen chloride): -1.226 | -1.192
O=CC=CC(O)Cl + [H][H] (hydrogen) → O=CCCC(O)Cl: -1.301 | -0.914
O=CC=CC(O)Cl + C=CC=C (1,3-butadiene) → O=CC1CC=CCC1C(O)Cl: -1.796 | -1.104
O=CC=CC(O)Cl + CO (methanol) → COC(O)C=CC(O)Cl: -0.398 | 0.153
O=CC=CC(O)Cl + CN (methylamine) → CN=CC=CC(O)Cl + O (water): -0.311 | -0.210